# Acidities (computed, gas phase, 298.15 K, ±0.02 eV)

## CCOC1CCCCC1C(=O)OC

ion formed: atom | deprotonation enthalpy (eV)
- CCOC1CCCC[C-]1C(=O)OC: C | 15.826

## CCOC1CCCCC1S

- CCOC1CCCCC1[S-]: S | 15.246

## CCOC1CCCN1

- CCOC1CCC[N-]1: N | 16.515